**Calculated conformers of c1cc(CNc2cnc[nH]2)c2c(c1)SCN2 (isolated molecules, atoms numbered as in the SMILES, hydrogens last, machine-learned potential, ±0.1 kcal/mol)**

| conformer | shape | energy above the lowest (kcal/mol) |
| --- | --- | --- |
| 1 | C2-C3-C4-N5 126°; C3-C4-N5-C6 -72°; C4-N5-C6-C7 -118° | 0.00 |
| 2 | C2-C3-C4-N5 -86°; C3-C4-N5-C6 -61°; C4-N5-C6-C7 -89° | 0.50 |
| 3 | C2-C3-C4-N5 -126°; C3-C4-N5-C6 180°; C4-N5-C6-C7 -102° | 1.77 |
| 4 | C2-C3-C4-N5 132°; C3-C4-N5-C6 -69°; C4-N5-C6-C7 -2° | 2.44 |